Bond strengths, calculated (isolated molecules, 298.15 K, some bonds left out, ±1.9 kJ/mol)

FC(F)(F)C=CBr:

{"bond": "C-F", "radicals_formed": "[F] + F[C](F)C=CBr", "bond_dissociation_enthalpy_kj_per_mol": 480.3}
{"bond": "C-C", "radicals_formed": "F[C](F)F + [CH]=CBr", "bond_dissociation_enthalpy_kj_per_mol": 445.7}
{"bond": "C-Br", "radicals_formed": "[CH]=CC(F)(F)F + [Br]", "bond_dissociation_enthalpy_kj_per_mol": 335.4}
{"bond": "C-H", "radicals_formed": "FC(F)(F)[C]=CBr + [H]", "bond_dissociation_enthalpy_kj_per_mol": 479.0}
{"bond": "C-H", "radicals_formed": "FC(F)(F)C=[C]Br + [H]", "bond_dissociation_enthalpy_kj_per_mol": 459.3}

CC(=O)OC#[N+][O-]:

{"bond": "C-C", "radicals_formed": "[CH3] + O=[C]OC#[N+][O-]", "bond_dissociation_enthalpy_kj_per_mol": 412.0}
{"bond": "C-O", "radicals_formed": "C[C]=O + [O]C#[N+][O-]", "bond_dissociation_enthalpy_kj_per_mol": 183.4}
{"bond": "C-O", "radicals_formed": "CC([O])=O + [C]#[N+][O-]", "bond_dissociation_enthalpy_kj_per_mol": 306.8}
{"bond": "C-H", "radicals_formed": "[CH2]C(=O)OC#[N+][O-] + [H]", "bond_dissociation_enthalpy_kj_per_mol": 412.1}

CC(=O)OC(C)OO:

{"bond": "C-C", "radicals_formed": "[CH3] + CC(OO)O[C]=O", "bond_dissociation_enthalpy_kj_per_mol": 394.5}
{"bond": "C-O", "radicals_formed": "C[C]=O + CC([O])OO", "bond_dissociation_enthalpy_kj_per_mol": 411.9}
{"bond": "C-O", "radicals_formed": "C[CH]OC(C)=O + [O]O", "bond_dissociation_enthalpy_kj_per_mol": 315.7}
{"bond": "O-O", "radicals_formed": "CC(=O)OC(C)[O] + [OH]", "bond_dissociation_enthalpy_kj_per_mol": 188.1}
{"bond": "C-H", "radicals_formed": "[CH2]C(=O)OC(C)OO + [H]", "bond_dissociation_enthalpy_kj_per_mol": 412.8}
{"bond": "C-H", "radicals_formed": "[CH2]C(OO)OC(C)=O + [H]", "bond_dissociation_enthalpy_kj_per_mol": 435.7}
{"bond": "O-H", "radicals_formed": "CC(=O)OC(C)O[O] + [H]", "bond_dissociation_enthalpy_kj_per_mol": 376.9}

CC(C)C(C)(C)CF:

{"bond": "C-C", "radicals_formed": "[CH3] + C[CH]C(C)(C)CF", "bond_dissociation_enthalpy_kj_per_mol": 359.9}
{"bond": "C-C", "radicals_formed": "C[CH]C + C[C](C)CF", "bond_dissociation_enthalpy_kj_per_mol": 344.1}
{"bond": "C-C", "radicals_formed": "C[C](CF)C(C)C + [CH3]", "bond_dissociation_enthalpy_kj_per_mol": 358.1}
{"bond": "C-C", "radicals_formed": "C[C](C)C(C)C + [CH2]F", "bond_dissociation_enthalpy_kj_per_mol": 367.0}
{"bond": "C-F", "radicals_formed": "[CH2]C(C)(C)C(C)C + [F]", "bond_dissociation_enthalpy_kj_per_mol": 471.9}
{"bond": "C-H", "radicals_formed": "[CH2]C(C)C(C)(C)CF + [H]", "bond_dissociation_enthalpy_kj_per_mol": 420.5}
{"bond": "C-H", "radicals_formed": "C[C](C)C(C)(C)CF + [H]", "bond_dissociation_enthalpy_kj_per_mol": 401.5}
{"bond": "C-H", "radicals_formed": "[CH2]C(C)(CF)C(C)C + [H]", "bond_dissociation_enthalpy_kj_per_mol": 422.9}
{"bond": "C-H", "radicals_formed": "CC(C)C(C)(C)[CH]F + [H]", "bond_dissociation_enthalpy_kj_per_mol": 415.3}

CN(CC=O)N=O:

{"bond": "C-N", "radicals_formed": "[CH3] + O=CC[N]N=O", "bond_dissociation_enthalpy_kj_per_mol": 291.6}
{"bond": "C-N", "radicals_formed": "C[N]N=O + [CH2]C=O", "bond_dissociation_enthalpy_kj_per_mol": 251.2}
{"bond": "C-C", "radicals_formed": "[CH2]N(C)N=O + [CH]=O", "bond_dissociation_enthalpy_kj_per_mol": 295.2}
{"bond": "N-N", "radicals_formed": "C[N]CC=O + [N]=O", "bond_dissociation_enthalpy_kj_per_mol": 187.2}
{"bond": "C-H", "radicals_formed": "[CH2]N(CC=O)N=O + [H]", "bond_dissociation_enthalpy_kj_per_mol": 379.2}
{"bond": "C-H", "radicals_formed": "CN([CH]C=O)N=O + [H]", "bond_dissociation_enthalpy_kj_per_mol": 338.6}
{"bond": "C-H", "radicals_formed": "CN(C[C]=O)N=O + [H]", "bond_dissociation_enthalpy_kj_per_mol": 374.4}

C#CC(O)C(=O)OCS:

{"bond": "C-C", "radicals_formed": "[C]#C + O=C([CH]O)OCS", "bond_dissociation_enthalpy_kj_per_mol": 438.8}
{"bond": "C-O", "radicals_formed": "C#C[CH]C(=O)OCS + [OH]", "bond_dissociation_enthalpy_kj_per_mol": 326.7}
{"bond": "C-C", "radicals_formed": "C#C[CH]O + O=[C]OCS", "bond_dissociation_enthalpy_kj_per_mol": 318.2}
{"bond": "C-O", "radicals_formed": "C#CC(O)[C]=O + [O]CS", "bond_dissociation_enthalpy_kj_per_mol": 420.1}
{"bond": "C-S", "radicals_formed": "C#CC(O)C(=O)O[CH2] + [SH]", "bond_dissociation_enthalpy_kj_per_mol": 313.2}
{"bond": "C-H", "radicals_formed": "[C]#CC(O)C(=O)OCS + [H]", "bond_dissociation_enthalpy_kj_per_mol": 558.7}
{"bond": "C-H", "radicals_formed": "C#C[C](O)C(=O)OCS + [H]", "bond_dissociation_enthalpy_kj_per_mol": 323.8}
{"bond": "O-H", "radicals_formed": "C#CC([O])C(=O)OCS + [H]", "bond_dissociation_enthalpy_kj_per_mol": 467.8}
{"bond": "C-H", "radicals_formed": "C#CC(O)C(=O)O[CH]S + [H]", "bond_dissociation_enthalpy_kj_per_mol": 408.5}
{"bond": "S-H", "radicals_formed": "C#CC(O)C(=O)OC[S] + [H]", "bond_dissociation_enthalpy_kj_per_mol": 367.8}

COCCCB(O)O:

{"bond": "C-O", "radicals_formed": "[CH3] + [O]CCCB(O)O", "bond_dissociation_enthalpy_kj_per_mol": 362.6}
{"bond": "C-O", "radicals_formed": "C[O] + [CH2]CCB(O)O", "bond_dissociation_enthalpy_kj_per_mol": 370.3}
{"bond": "C-C", "radicals_formed": "[CH2]OC + [CH2]CB(O)O", "bond_dissociation_enthalpy_kj_per_mol": 369.0}
{"bond": "C-C", "radicals_formed": "[CH2]COC + [CH2]B(O)O", "bond_dissociation_enthalpy_kj_per_mol": 370.2}
{"bond": "C-B", "radicals_formed": "[CH2]CCOC + O[B]O", "bond_dissociation_enthalpy_kj_per_mol": 444.7}
{"bond": "B-O", "radicals_formed": "COCCC[B]O + [OH]", "bond_dissociation_enthalpy_kj_per_mol": 632.6}
{"bond": "C-H", "radicals_formed": "[CH2]OCCCB(O)O + [H]", "bond_dissociation_enthalpy_kj_per_mol": 415.7}
{"bond": "C-H", "radicals_formed": "CO[CH]CCB(O)O + [H]", "bond_dissociation_enthalpy_kj_per_mol": 400.9}
{"bond": "C-H", "radicals_formed": "COC[CH]CB(O)O + [H]", "bond_dissociation_enthalpy_kj_per_mol": 406.4}
{"bond": "C-H", "radicals_formed": "COCC[CH]B(O)O + [H]", "bond_dissociation_enthalpy_kj_per_mol": 398.5}
{"bond": "O-H", "radicals_formed": "COCCCB([O])O + [H]", "bond_dissociation_enthalpy_kj_per_mol": 489.3}

C#CCC(N)(O)CC=C:

{"bond": "C-C", "radicals_formed": "[C]#C + [CH2]C(N)(O)CC=C", "bond_dissociation_enthalpy_kj_per_mol": 534.0}
{"bond": "C-C", "radicals_formed": "C#C[CH2] + C=CC[C](N)O", "bond_dissociation_enthalpy_kj_per_mol": 318.4}
{"bond": "C-N", "radicals_formed": "C#CC[C](O)CC=C + [NH2]", "bond_dissociation_enthalpy_kj_per_mol": 372.8}
{"bond": "C-O", "radicals_formed": "C#CC[C](N)CC=C + [OH]", "bond_dissociation_enthalpy_kj_per_mol": 398.1}
{"bond": "C-C", "radicals_formed": "C#CC[C](N)O + [CH2]C=C", "bond_dissociation_enthalpy_kj_per_mol": 303.5}
{"bond": "C-C", "radicals_formed": "C#CCC([CH2])(N)O + [CH]=C", "bond_dissociation_enthalpy_kj_per_mol": 428.4}
{"bond": "C-H", "radicals_formed": "[C]#CCC(N)(O)CC=C + [H]", "bond_dissociation_enthalpy_kj_per_mol": 557.6}
{"bond": "C-H", "radicals_formed": "C#C[CH]C(N)(O)CC=C + [H]", "bond_dissociation_enthalpy_kj_per_mol": 384.1}
{"bond": "N-H", "radicals_formed": "C#CCC([NH])(O)CC=C + [H]", "bond_dissociation_enthalpy_kj_per_mol": 431.3}
{"bond": "O-H", "radicals_formed": "C#CCC(N)([O])CC=C + [H]", "bond_dissociation_enthalpy_kj_per_mol": 446.0}
{"bond": "C-H", "radicals_formed": "C#CCC(N)(O)[CH]C=C + [H]", "bond_dissociation_enthalpy_kj_per_mol": 368.8}
{"bond": "C-H", "radicals_formed": "C#CCC(N)(O)C[C]=C + [H]", "bond_dissociation_enthalpy_kj_per_mol": 454.1}
{"bond": "C-H", "radicals_formed": "[CH]=CCC(N)(O)CC#C + [H]", "bond_dissociation_enthalpy_kj_per_mol": 466.4}